Calculated electron affinities of radicals (gas phase, 298.15 K, machine-learned potential, ±3 kJ/mol):

radical: anion | electron affinity (kJ/mol)
CP([CH]C#N)C(Br)(C=O)C(F)(C#N)c1nnno1: CP([CH-]C#N)C(Br)(C=O)C(F)(C#N)c1nnno1 | 316